Geometry and vibrations, calculated (isolated molecules, Å, at the energy minimum)

**C[C@]1(CCO)NCC[C@H](C#C[N+](=O)[O-])[C@H]1O, C10H16N2O4**

Harmonic vibrations (cm^-1): 21, 38, 41, 55, 114, 125, 145, 176, 191, 223, 244, 268, 276, 303, 310, 320, 342, 362, 385, 416, 463, 481, 485, 531, 575, 595, 600, 650, 719, 740, 821, 850, 873, 880, 904, 948, 961, 989, 1003, 1016, 1084, 1102, 1111, 1113, 1124, 1145, 1151, 1175, 1203, 1213, 1241, 1276, 1287, 1311, 1317, 1323, 1372, 1376, 1378, 1393, 1397, 1402, 1415, 1419, 1433, 1480, 1488, 1492, 1504, 1519, 1530, 1532, 1571, 2309, 2942, 3016, 3029, 3038, 3045, 3047, 3055, 3085, 3089, 3107, 3117, 3124, 3136, 3539, 3823, 3842
Zero-point energy: 697.7 kJ/mol
Entropy at 298.15 K (vibrations below 60 cm^-1 counted as 60): 539.9 J/(mol K)
Rotational constants (GHz): 1.258, 0.229, 0.211

32
C[C@]1(CCO)NCC[C@H](C#C[N+](=O)[O-])[C@H]1O
O 0.444 -0.386 -3.707
H -2.685 0.374 -1.336
H -1.217 0.723 -3.478
C -0.053 0.914 -1.668
H 1.888 -2.449 -0.594
H -1.574 1.493 1.707
C 1.442 -1.467 -0.441
H 0.079 -1.804 -1.909
H 1.003 1.040 -1.415
H 2.079 -0.739 -0.965
H -0.552 1.838 -1.370
H 2.445 -1.058 1.430
C 0.687 0.188 1.257
H 1.234 1.002 0.774
H -1.263 -0.690 1.136
C -0.665 -0.247 -0.856
C 0.576 0.523 2.673
H -2.550 -1.259 -0.660
C -0.174 0.787 -3.178
C -2.086 -0.534 -1.327
O -0.804 1.637 5.496
H 0.245 1.678 -3.651
C 0.427 0.789 3.837
H 0.915 -1.926 1.586
H 1.394 -0.275 -3.644
N 0.262 1.121 5.184
H -2.075 -0.962 -2.328
C 1.430 -1.134 1.040
O -1.403 1.346 0.773
N 0.076 -1.513 -0.940
O 1.192 0.873 5.938
C -0.717 0.117 0.635

**C[C@]1(CCO)NCC[C@@H](C#C[N+](=O)[O-])[C@H]1O, C10H16N2O4**

Harmonic vibrations (cm^-1): 12, 40, 42, 69, 114, 140, 146, 171, 188, 215, 236, 245, 249, 310, 330, 339, 360, 378, 401, 456, 473, 494, 540, 592, 601, 628, 677, 680, 741, 782, 825, 849, 866, 900, 922, 930, 956, 974, 996, 1020, 1031, 1096, 1114, 1118, 1130, 1146, 1173, 1187, 1193, 1227, 1258, 1278, 1280, 1303, 1326, 1343, 1364, 1376, 1379, 1389, 1394, 1398, 1418, 1420, 1472, 1487, 1491, 1496, 1507, 1512, 1525, 1543, 1571, 2318, 3010, 3015, 3021, 3049, 3056, 3057, 3063, 3070, 3081, 3101, 3113, 3127, 3140, 3480, 3634, 3857
Zero-point energy: 700.0 kJ/mol
Entropy at 298.15 K (vibrations below 60 cm^-1 counted as 60): 534.9 J/(mol K)
Rotational constants (GHz): 1.349, 0.220, 0.207

32
C[C@]1(CCO)NCC[C@@H](C#C[N+](=O)[O-])[C@H]1O
H 1.586 1.641 1.091
C -0.382 1.519 0.238
C -0.295 2.801 -0.453
C 0.570 1.451 1.438
N 0.718 -1.023 1.150
H -1.652 -2.203 0.998
H 0.313 2.230 2.155
H 0.490 -4.209 -1.254
H 1.666 -0.934 0.795
H -2.254 -1.404 -0.459
C -0.100 0.367 -0.736
C 0.112 -3.524 -0.496
H 1.361 -1.943 -1.196
H -1.410 1.420 0.593
C -1.613 -1.286 0.415
H 1.233 -0.006 2.884
H 1.320 0.113 -2.055
O -0.732 5.183 -2.747
N -0.128 5.082 -1.686
H -0.954 -3.742 -0.372
C -0.178 -1.001 -0.021
H -0.833 0.397 -1.548
C 0.491 0.075 2.091
O 0.550 5.954 -1.160
H 0.783 -2.989 1.232
O 0.819 -3.796 0.696
C 0.299 -2.095 -0.988
H -2.034 -0.492 1.028
H -0.243 -1.984 -1.933
C -0.223 3.861 -1.018
O 1.207 0.606 -1.241
H -0.485 -0.067 2.558

**C[C@]1(CCO)NCC[C@@H](C#C[N+](=O)[O-])[C@@H]1O, C10H16N2O4**

Harmonic vibrations (cm^-1): 15, 35, 45, 63, 101, 137, 148, 194, 200, 222, 239, 271, 298, 316, 327, 334, 361, 383, 415, 456, 478, 493, 522, 569, 595, 596, 625, 665, 739, 759, 829, 857, 862, 883, 905, 929, 972, 992, 998, 1050, 1086, 1103, 1116, 1126, 1129, 1146, 1156, 1196, 1215, 1223, 1251, 1264, 1290, 1310, 1313, 1326, 1372, 1376, 1390, 1391, 1395, 1402, 1411, 1439, 1462, 1487, 1489, 1494, 1502, 1512, 1532, 1539, 1574, 2311, 2990, 3003, 3024, 3026, 3044, 3050, 3058, 3080, 3094, 3094, 3110, 3117, 3140, 3507, 3652, 3818
Zero-point energy: 699.9 kJ/mol
Entropy at 298.15 K (vibrations below 60 cm^-1 counted as 60): 533.9 J/(mol K)
Rotational constants (GHz): 0.895, 0.260, 0.246

32
C[C@]1(CCO)NCC[C@@H](C#C[N+](=O)[O-])[C@@H]1O
C 0.782 1.914 0.194
O 2.489 1.272 5.109
C 1.222 0.503 0.594
H -2.473 -1.347 0.615
H -0.766 -0.193 0.934
C 1.852 0.344 3.175
H -3.577 -1.769 -0.680
H -1.936 -1.187 -2.385
C -0.350 -0.465 -1.149
O 0.473 -1.823 0.622
C -2.764 -1.095 -0.411
H -1.082 0.978 -2.385
C 0.751 -0.988 -2.074
H 1.643 -0.364 -2.068
N -0.731 0.933 -1.436
H 1.043 -1.994 -1.782
C 0.335 1.917 -1.256
H -0.065 2.894 -1.519
C 1.597 0.432 2.003
H 2.095 0.203 0.008
H 1.601 2.617 0.344
O 2.111 -0.876 5.028
H 1.200 1.731 -1.905
O -3.279 0.221 -0.477
H -1.297 -2.385 -1.267
C -1.597 -1.340 -1.356
H 0.654 -1.880 1.565
N 2.174 0.241 4.531
H 0.373 -1.019 -3.097
C 0.088 -0.499 0.320
H -0.047 2.223 0.833
H -2.520 0.802 -0.627

**C[C@]1(CCO)c2sccc2CC[C@H]1[C@](N)(CO)Oc1ccccc1, C19H25NO3S**

Harmonic vibrations (cm^-1): 29, 40, 54, 63, 85, 94, 114, 129, 150, 180, 190, 206, 216, 236, 246, 266, 272, 276, 288, 296, 309, 350, 358, 381, 394, 415, 427, 432, 450, 461, 491, 509, 510, 540, 557, 563, 580, 596, 626, 629, 652, 659, 702, 714, 723, 746, 756, 807, 829, 846, 856, 874, 877, 884, 894, 908, 929, 943, 971, 990, 1003, 1008, 1018, 1020, 1026, 1037, 1045, 1050, 1061, 1067, 1077, 1092, 1108, 1117, 1136, 1138, 1170, 1170, 1182, 1186, 1205, 1222, 1234, 1250, 1263, 1271, 1282, 1290, 1309, 1331, 1343, 1347, 1351, 1363, 1386, 1391, 1405, 1416, 1429, 1434, 1451, 1470, 1473, 1482, 1484, 1492, 1499, 1505, 1509, 1521, 1525, 1527, 1597, 1630, 1643, 1666, 2985, 3019, 3025, 3034, 3039, 3048, 3066, 3072, 3092, 3099, 3104, 3123, 3152, 3153, 3180, 3188, 3198, 3206, 3206, 3212, 3250, 3492, 3580, 3758, 3848
Zero-point energy: 1091.0 kJ/mol
Entropy at 298.15 K (vibrations below 60 cm^-1 counted as 60): 642.4 J/(mol K)
Rotational constants (GHz): 0.502, 0.127, 0.121

49
C[C@]1(CCO)c2sccc2CC[C@H]1[C@](N)(CO)Oc1ccccc1
H -0.546 -6.026 2.376
H -1.264 5.691 -3.868
H 0.925 -1.681 3.110
C -0.538 -5.020 1.994
C 0.264 0.713 -0.684
H -1.003 1.408 -3.750
C 2.033 -1.274 1.304
H 2.282 -1.526 -1.331
C 1.607 -2.263 -0.909
H -1.834 0.426 0.824
H -0.723 -1.106 -0.884
C -0.175 -0.636 -0.056
S 0.900 -4.363 1.333
H -1.281 5.740 -1.393
H 0.879 -2.560 -1.665
N 1.189 0.515 -1.764
C -1.565 -4.128 1.939
H 2.617 -1.221 3.355
O 0.126 2.214 1.286
H -1.140 3.616 -0.104
H -1.126 3.521 -5.052
H -0.721 -0.238 2.006
C 0.922 1.760 0.221
C -1.200 4.770 -3.307
H 2.578 -0.427 0.888
C 1.721 -1.015 2.767
H -2.736 -1.596 2.063
C -2.070 -1.684 1.202
H 1.870 1.365 0.580
H 2.185 -3.149 -0.644
H 0.819 -0.147 -2.433
C -1.120 3.551 -3.971
H -2.561 -4.341 2.298
H 0.336 1.638 2.030
O 1.347 0.354 2.980
C -1.183 -2.879 1.363
C -1.132 3.616 -1.185
H 1.341 1.389 -2.255
C -1.040 2.364 -3.249
O -1.029 1.216 -1.157
C -1.209 4.796 -1.915
C 0.897 -1.706 0.340
C 0.130 -2.853 0.978
C -1.040 2.397 -1.856
H 1.153 2.623 -0.408
H 1.294 0.501 3.927
C -1.216 -0.436 1.057
H -2.708 -1.805 0.321
H 2.741 -2.106 1.300

**C[C@]1(CCO)c2sccc2CC[C@@H]1[C@@](N)(CO)Oc1ccccc1, C19H25NO3S**

Harmonic vibrations (cm^-1): 25, 36, 50, 60, 84, 90, 99, 118, 151, 172, 188, 211, 240, 244, 249, 273, 285, 289, 308, 316, 319, 334, 351, 358, 372, 397, 424, 431, 449, 453, 482, 514, 522, 532, 562, 566, 578, 614, 617, 641, 665, 689, 699, 714, 727, 765, 788, 794, 818, 838, 849, 852, 869, 895, 901, 913, 916, 942, 956, 985, 990, 996, 1001, 1014, 1015, 1022, 1044, 1050, 1059, 1078, 1096, 1103, 1107, 1112, 1116, 1151, 1172, 1172, 1197, 1200, 1204, 1212, 1227, 1236, 1261, 1273, 1275, 1301, 1315, 1334, 1342, 1352, 1353, 1369, 1372, 1388, 1398, 1405, 1420, 1424, 1434, 1454, 1469, 1478, 1487, 1489, 1500, 1504, 1508, 1514, 1529, 1542, 1595, 1629, 1649, 1666, 3020, 3030, 3034, 3040, 3044, 3052, 3069, 3085, 3089, 3097, 3110, 3113, 3125, 3143, 3184, 3190, 3204, 3208, 3210, 3215, 3252, 3526, 3613, 3711, 3818
Zero-point energy: 1090.8 kJ/mol
Entropy at 298.15 K (vibrations below 60 cm^-1 counted as 60): 643.2 J/(mol K)
Rotational constants (GHz): 0.378, 0.152, 0.139

49
C[C@]1(CCO)c2sccc2CC[C@@H]1[C@@](N)(CO)Oc1ccccc1
H -0.939 1.511 -2.693
C 1.887 3.130 1.927
H -1.268 -3.268 -1.352
H -1.795 -6.120 1.783
H 2.490 2.336 0.074
C 0.718 1.168 0.621
C 1.065 1.336 -1.896
H 2.708 1.220 1.410
H 1.021 -2.914 2.258
C -0.854 2.570 -0.864
C -2.399 3.626 0.514
H 1.216 -0.412 2.016
C -0.221 2.121 -2.143
H 0.445 -2.615 -2.251
C 0.568 -1.533 -2.320
C -0.443 2.104 0.357
H -2.371 -5.240 -0.459
H 0.597 4.253 1.005
H -1.016 -0.729 -2.993
C -0.345 -4.576 2.162
C 0.273 -3.435 1.676
H -2.442 3.917 -1.622
C 0.403 0.287 1.838
C 1.022 0.375 -0.693
H 1.327 0.793 -2.801
C -1.633 -4.737 0.150
N -1.228 -0.627 -0.939
H 0.296 0.917 2.723
C -1.011 -3.596 -0.357
H 2.862 3.333 2.367
H -3.217 4.231 0.869
O 0.656 -1.827 0.047
C -0.051 -2.933 0.413
H 1.870 2.049 -1.720
H 1.624 -1.342 -2.509
C -1.309 -5.234 1.403
C 0.184 -0.898 -0.963
H -0.516 -0.284 1.723
H 2.033 -0.025 -0.571
H -1.468 0.124 -0.308
H -0.075 -4.949 3.140
C -1.976 3.447 -0.768
S -1.455 2.722 1.623
H -0.002 2.985 -2.773
H -1.783 -1.439 -0.710
C 2.018 1.948 0.975
O -0.183 -1.013 -3.392
H 1.200 2.912 2.750
O 1.516 4.333 1.273

**C[C@]1(CCc2c(Cl)cnnc2C(N)=O)OCCS1, C11H14ClN3O2S**

Harmonic vibrations (cm^-1): 21, 38, 49, 58, 70, 101, 124, 158, 191, 211, 218, 243, 286, 310, 321, 332, 356, 377, 388, 397, 438, 483, 495, 500, 544, 575, 585, 621, 641, 653, 712, 724, 754, 777, 821, 839, 849, 886, 889, 941, 958, 969, 992, 1040, 1043, 1092, 1102, 1106, 1116, 1144, 1179, 1189, 1206, 1211, 1241, 1253, 1273, 1297, 1308, 1328, 1351, 1381, 1394, 1395, 1415, 1466, 1476, 1490, 1492, 1495, 1501, 1531, 1569, 1587, 1600, 1757, 3046, 3050, 3063, 3076, 3084, 3117, 3125, 3126, 3140, 3148, 3161, 3207, 3585, 3731
Zero-point energy: 655.4 kJ/mol
Entropy at 298.15 K (vibrations below 60 cm^-1 counted as 60): 562.1 J/(mol K)
Rotational constants (GHz): 0.508, 0.239, 0.177

32
C[C@]1(CCc2c(Cl)cnnc2C(N)=O)OCCS1
H -4.114 -1.938 -1.148
N -2.194 -2.943 -1.252
S 1.719 1.541 2.633
H -0.071 -0.056 1.150
H -0.241 0.616 -1.209
H 1.474 -0.838 0.861
C 0.495 -2.654 -1.448
H 3.424 2.281 0.382
H 0.955 3.821 2.737
H -0.622 3.673 0.915
N -1.469 -4.006 -1.568
Cl 2.211 -2.612 -1.599
H -0.963 1.963 1.250
H -0.243 2.698 3.422
H 3.553 0.520 0.513
C 2.936 1.339 0.147
C -1.622 -1.760 -1.030
C 1.569 1.298 0.796
H 0.407 -4.759 -1.902
H 2.843 1.251 -0.935
C -0.152 -3.868 -1.653
C -0.190 2.732 1.248
O -2.249 0.370 -0.124
H -4.598 -0.373 -0.533
C 0.828 -0.017 0.539
C -2.605 -0.683 -0.626
C 0.428 -0.191 -0.931
O 0.839 2.407 0.326
C -0.237 -1.518 -1.137
H 1.309 -0.154 -1.570
N -3.891 -0.998 -0.872
C 0.469 2.856 2.616